Proton affinities, computed (gas phase, 298.15 K, ±0.5 kcal/mol)

CN(CS)C(=O)CC(=O)O:

{"ion_formed": "CN(CS)C(=[OH+])CC(=O)O", "atom": "O", "proton_affinity_kcal_per_mol": 217.3}
{"ion_formed": "CN(C[SH2+])C(=O)CC(=O)O", "atom": "S", "proton_affinity_kcal_per_mol": 195.3}

CC(=O)NC1CCCC1C(C)C:

{"ion_formed": "CC(=[OH+])NC1CCCC1C(C)C", "atom": "O", "proton_affinity_kcal_per_mol": 219.1}